# Bond strengths, calculated (gas phase, 298.15 K, machine-learned potential, ±2 kJ/mol)

## CCCN=CCBr

bond	radicals formed	bond dissociation enthalpy (kJ/mol)
C-C	[CH3] + [CH2]CN=CCBr	378
C-C	[CH2]C + [CH2]N=CCBr	321
C-N	[CH2]CC + [N]=CCBr	323
C-C	[CH]=NCCC + [CH2]Br	372
C-Br	[CH2]C=NCCC + [Br]	245
C-H	[CH2]CCN=CCBr + [H]	425
C-H	C[CH]CN=CCBr + [H]	417
C-H	CC[CH]N=CCBr + [H]	354
C-H	CCCN=[C]CBr + [H]	413
C-H	CCCN=C[CH]Br + [H]	370

## CCCN=CCC#N

bond	radicals formed	bond dissociation enthalpy (kJ/mol)
C-C	[CH3] + [CH2]CN=CCC#N	379
C-C	[CH2]C + [CH2]N=CCC#N	327
C-N	[CH2]CC + [N]=CCC#N	327
C-C	[CH]=NCCC + [CH2]C#N	343
C-C	[CH2]C=NCCC + [C]#N	453
C-H	[CH2]CCN=CCC#N + [H]	426
C-H	C[CH]CN=CCC#N + [H]	418
C-H	CC[CH]N=CCC#N + [H]	361
C-H	CCCN=[C]CC#N + [H]	413
C-H	CCCN=C[CH]C#N + [H]	354

## CCCN=CCC(=O)OC

bond	radicals formed	bond dissociation enthalpy (kJ/mol)
C-C	[CH3] + [CH2]CN=CCC(=O)OC	379
C-C	[CH2]C + [CH2]N=CCC(=O)OC	327
C-N	[CH2]CC + COC(=O)CC=[N]	320
C-C	[CH]=NCCC + [CH2]C(=O)OC	359
C-C	[CH2]C=NCCC + CO[C]=O	343
C-O	CCCN=CC[C]=O + C[O]	422
C-O	CCCN=CCC([O])=O + [CH3]	369
C-H	[CH2]CCN=CCC(=O)OC + [H]	424
C-H	C[CH]CN=CCC(=O)OC + [H]	419
C-H	CC[CH]N=CCC(=O)OC + [H]	362
C-H	CCCN=[C]CC(=O)OC + [H]	411
C-H	CCCN=C[CH]C(=O)OC + [H]	359
C-H	[CH2]OC(=O)CC=NCCC + [H]	417

## CCCN=CCC(C)(C)C

bond	radicals formed	bond dissociation enthalpy (kJ/mol)
C-C	[CH3] + [CH2]CN=CCC(C)(C)C	378
C-C	[CH2]C + [CH2]N=CCC(C)(C)C	325
C-N	[CH2]CC + CC(C)(C)CC=[N]	314
C-C	[CH]=NCCC + [CH2]C(C)(C)C	377
C-C	[CH2]C=NCCC + C[C](C)C	316
C-C	CCCN=CC[C](C)C + [CH3]	365
C-H	[CH2]CCN=CCC(C)(C)C + [H]	424
C-H	C[CH]CN=CCC(C)(C)C + [H]	418
C-H	CC[CH]N=CCC(C)(C)C + [H]	363
C-H	CCCN=[C]CC(C)(C)C + [H]	402
C-H	CCCN=C[CH]C(C)(C)C + [H]	373
C-H	[CH2]C(C)(C)CC=NCCC + [H]	428